## Computed conformers of C=C/C=C(\C(=O)CO)c1ccc(Cl)cc1 (gas phase, atoms numbered as in the SMILES, hydrogens last, ±0.1 kcal/mol)

conformer	shape	relative energy (kcal/mol)
1	C1-C2-C3-C4 -179°; C3-C4-C5-O6 30°; C4-C5-C7-O8 174°; C5-C7-O8-H22 2°; C3-C4-C9-C10 51°; hydrogen bond O8-H···O6 1.99 Å	0.00
2	C1-C2-C3-C4 -179°; C3-C4-C5-O6 -105°; C4-C5-C7-O8 -179°; C5-C7-O8-H22 -4°; C3-C4-C9-C10 146°; hydrogen bond O8-H···O6 2.04 Å	0.82
3	C1-C2-C3-C4 178°; C3-C4-C5-O6 109°; C4-C5-C7-O8 179°; C5-C7-O8-H22 3°; C3-C4-C9-C10 161°; hydrogen bond O8-H···O6 2.03 Å	1.69